# Calculated proton affinities (gas phase, 298.15 K, ±2 kJ/mol)

## Nc1ccc(C(N)C(=O)NCC2CCC2)cc1

ion formed,atom,proton affinity (kJ/mol)
Nc1ccc(C([NH3+])C(=O)NCC2CCC2)cc1,N,977
Nc1ccc(C(N)C(=[OH+])NCC2CCC2)cc1,O,970
NC(C(=O)NCC1CCC1)c1ccc([NH3+])cc1,N,893

## Nc1ccc(C(N)C(=O)NCCO)cc1

ion formed,atom,proton affinity (kJ/mol)
Nc1ccc(C([NH3+])C(=O)NCCO)cc1,N,971
Nc1ccc(C(N)C(=[OH+])NCCO)cc1,O,963
NC(C(=O)NCCO)c1ccc([NH3+])cc1,N,892

## C#CC(N)C(=O)OC

ion formed,atom,proton affinity (kJ/mol)
C#CC([NH3+])C(=O)OC,N,902
C#CC(N)C(=[OH+])OC,O,865

## C#CC(N)C(=O)OCC(=O)O

ion formed,atom,proton affinity (kJ/mol)
C#CC([NH3+])C(=O)OCC(=O)O,N,912
C#CC(N)C(=[OH+])OCC(=O)O,O,865